# Conformers, calculated (gas phase, atoms numbered as in the SMILES, hydrogens last, ±0.004 eV)

## CC(=O)Nc1oc(O)cc1S

conformer,shape,relative energy (eV)
1,C1-C2-N4-C5 -6°; C2-N4-C5-O6 -89°; O6-C7-O8-H16 1°; C9-C10-S11-H18 -175°,0.000
2,C1-C2-N4-C5 176°; C2-N4-C5-O6 123°; O6-C7-O8-H16 -18°; C9-C10-S11-H18 -127°,0.018
3,C1-C2-N4-C5 178°; C2-N4-C5-O6 123°; O6-C7-O8-H16 178°; C9-C10-S11-H18 -127°,0.036
4,C1-C2-N4-C5 180°; C2-N4-C5-O6 -123°; O6-C7-O8-H16 -178°; C9-C10-S11-H18 129°,0.039
5,C1-C2-N4-C5 178°; C2-N4-C5-O6 117°; O6-C7-O8-H16 -180°; C9-C10-S11-H18 57°,0.111

## COC(=O)C#C[C@H]1CC[C@H](C#N)C1

conformer,shape,relative energy (eV)
1,C1-O2-C3-O4 0°,0.000
2,C1-O2-C3-O4 0°,0.004
3,C1-O2-C3-O4 0°,0.004
4,C1-O2-C3-O4 0°,0.009
5,C1-O2-C3-O4 0°,0.018

## COC(=O)C#C[C@H]1CC[C@@H](C#N)C1

conformer,shape,relative energy (eV)
1,C1-O2-C3-O4 0°,0.000
2,C1-O2-C3-O4 0°,0.010
3,C1-O2-C3-O4 -1°,0.012
4,C1-O2-C3-O4 0°,0.014
5,C1-O2-C3-O4 0°,0.014